Computed conformers (isolated molecules, atoms numbered as in the SMILES, hydrogens last, machine-learned potential, ±0.1 kcal/mol)

FC(F)(F)[C@@H]1N[C@H]1Br:

conformer  shape            energy above the lowest (kcal/mol)
1          F1-C2-C5-N6 43°  0.00
2          F1-C2-C5-N6 37°  0.57

FC(F)(F)[C@@H]1N[C@@H]1CCl:

conformer  shape                                 energy above the lowest (kcal/mol)
1          F1-C2-C5-N6 153°; N6-C7-C8-Cl9 89°    0.00
2          F1-C2-C5-N6 -84°; N6-C7-C8-Cl9 -156°  0.10
3          F1-C2-C5-N6 19°; N6-C7-C8-Cl9 77°     1.39
4          F1-C2-C5-N6 -90°; N6-C7-C8-Cl9 -161°  1.69

FC(F)(F)[C@@H]1N[C@H]1CCl:

conformer  shape                                energy above the lowest (kcal/mol)
1          F1-C2-C5-N6 161°; N6-C7-C8-Cl9 38°   0.00
2          F1-C2-C5-N6 157°; N6-C7-C8-Cl9 -86°  0.28
3          F1-C2-C5-N6 -80°; N6-C7-C8-Cl9 -76°  1.30
4          F1-C2-C5-N6 157°; N6-C7-C8-Cl9 44°   1.46